Bond lengths and angles (calculated, isolated molecules, atoms numbered as in the SMILES, hydrogens last)

**FC(F)NC(=S)NC1CC1**

bond: length (Å)
F1-C2: 1.358
C2-F3: 1.353
C2-N4: 1.408
N4-C5: 1.365
C5=S6: 1.659
C5-N7: 1.354
N7-C8: 1.427
C8-C9: 1.495
C9-C10: 1.501
C10-C8: 1.510

angle: value (degrees)
F1-C2-F3: 105.7
F1-C2-N4: 110.9
F3-C2-N4: 108.5
C2-N4-C5: 123.2
N4-C5-S6: 124.7
N4-C5-N7: 113.8
S6-C5-N7: 121.5
C5-N7-C8: 125.2
N7-C8-C9: 117.0
N7-C8-C10: 118.4
C9-C8-C10: 59.9
C8-C9-C10: 60.5
C9-C10-C8: 59.5

**FC(F)NC(=S)NC1CCC1**

bond: length (Å)
F1-C2: 1.357
C2-F3: 1.354
C2-N4: 1.408
N4-C5: 1.370
C5=S6: 1.661
C5-N7: 1.347
N7-C8: 1.442
C8-C9: 1.535
C9-C10: 1.545
C10-C11: 1.544
C11-C8: 1.551

angle: value (degrees)
F1-C2-F3: 105.7
F1-C2-N4: 111.1
F3-C2-N4: 108.3
C2-N4-C5: 123.0
N4-C5-S6: 124.2
N4-C5-N7: 113.8
S6-C5-N7: 122.1
C5-N7-C8: 126.1
N7-C8-C9: 116.1
N7-C8-C11: 120.0
C9-C8-C11: 88.3
C8-C9-C10: 88.0
C9-C10-C11: 88.2
C10-C11-C8: 87.4

**FC(F)NC(=S)NCCl**

bond: length (Å)
F1-C2: 1.352
C2-F3: 1.353
C2-N4: 1.414
N4-C5: 1.367
C5=S6: 1.650
C5-N7: 1.364
N7-C8: 1.411
C8-Cl9: 1.819

angle: value (degrees)
F1-C2-F3: 106.1
F1-C2-N4: 107.9
F3-C2-N4: 111.2
C2-N4-C5: 121.8
N4-C5-S6: 125.3
N4-C5-N7: 113.6
S6-C5-N7: 121.1
C5-N7-C8: 125.7
N7-C8-Cl9: 113.7

**FCNC(=S)NC(F)(F)F**

bond: length (Å)
F1-C2: 1.381
C2-N3: 1.421
N3-C4: 1.357
C4=S5: 1.644
C4-N6: 1.387
N6-C7: 1.404
C7-F8: 1.324
C7-F9: 1.342
C7-F10: 1.337

angle: value (degrees)
F1-C2-N3: 110.9
C2-N3-C4: 122.5
N3-C4-S5: 125.6
N3-C4-N6: 114.7
S5-C4-N6: 119.7
C4-N6-C7: 125.5
N6-C7-F8: 108.6
N6-C7-F9: 111.8
N6-C7-F10: 113.8
F8-C7-F9: 108.4
F8-C7-F10: 108.1
F9-C7-F10: 105.9